## Computed conformers (isolated molecules, atoms numbered as in the SMILES, hydrogens last, ±0.1 kcal/mol)

### CC(=O)NCC(=O)SCCN

conformer: shape, relative energy (kcal/mol)
- 1: C1-C2-N4-C5 -179°; C2-N4-C5-C6 -179°; N4-C5-C6-O7 -1°; C5-C6-S8-C9 179°; C6-S8-C9-C10 97°, 0.00
- 2: C1-C2-N4-C5 -179°; C2-N4-C5-C6 174°; N4-C5-C6-O7 4°; C5-C6-S8-C9 180°; C6-S8-C9-C10 -81°, 0.21
- 3: C1-C2-N4-C5 -176°; C2-N4-C5-C6 98°; N4-C5-C6-O7 175°; C5-C6-S8-C9 179°; C6-S8-C9-C10 -82°, 0.54
- 4: C1-C2-N4-C5 180°; C2-N4-C5-C6 176°; N4-C5-C6-O7 3°; C5-C6-S8-C9 -179°; C6-S8-C9-C10 -80°, 0.82
- 5: C1-C2-N4-C5 -168°; C2-N4-C5-C6 84°; N4-C5-C6-O7 19°; C5-C6-S8-C9 -174°; C6-S8-C9-C10 82°, 0.83

### CC(=O)NCC(=O)SCO

- 1: C1-C2-N4-C5 -173°; C2-N4-C5-C6 91°; N4-C5-C6-O7 179°; C5-C6-S8-C9 -178°; C6-S8-C9-O10 -66°; hydrogen bond O10-H···O7 2.13 Å, 0.00
- 2: C1-C2-N4-C5 -179°; C2-N4-C5-C6 179°; N4-C5-C6-O7 -4°; C5-C6-S8-C9 177°; C6-S8-C9-O10 67°; hydrogen bond O10-H···O7 2.16 Å, 0.07
- 3: C1-C2-N4-C5 -167°; C2-N4-C5-C6 74°; N4-C5-C6-O7 14°; C5-C6-S8-C9 180°; C6-S8-C9-O10 66°; hydrogen bond O10-H···O7 2.14 Å, 0.48
- 4: C1-C2-N4-C5 171°; C2-N4-C5-C6 -76°; N4-C5-C6-O7 -14°; C5-C6-S8-C9 174°; C6-S8-C9-O10 69°; hydrogen bond O10-H···O7 2.17 Å, 0.69
- 5: C1-C2-N4-C5 -17°; C2-N4-C5-C6 -71°; N4-C5-C6-O7 -7°; C5-C6-S8-C9 176°; C6-S8-C9-O10 68°; hydrogen bond O10-H···O7 2.16 Å, 3.79

### CC(=O)NCC(=O)SCOC(C)=O

- 1: C1-C2-N4-C5 -177°; C2-N4-C5-C6 172°; N4-C5-C6-O7 3°; C5-C6-S8-C9 -178°; C6-S8-C9-O10 83°, 0.00
- 2: C1-C2-N4-C5 -179°; C2-N4-C5-C6 175°; N4-C5-C6-O7 0°; C5-C6-S8-C9 179°; C6-S8-C9-O10 -175°, 1.54
- 3: C1-C2-N4-C5 177°; C2-N4-C5-C6 -173°; N4-C5-C6-O7 -1°; C5-C6-S8-C9 -180°; C6-S8-C9-O10 -178°, 2.34
- 4: C1-C2-N4-C5 175°; C2-N4-C5-C6 -91°; N4-C5-C6-O7 179°; C5-C6-S8-C9 180°; C6-S8-C9-O10 175°, 2.36